Enthalpies of homolysis (computed, isolated molecules, 298.15 K, ±0.6 kcal/mol)

**O=Cc1cccc(OCCc2ccccc2)c1**

bond: radicals formed, enthalpy of homolysis (kcal/mol)
- C-H: O=Cc1[c]ccc(OCCc2ccccc2)c1 + [H], 114.4
- C-H: O=Cc1[c]c(OCCc2ccccc2)ccc1 + [H], 114.2
- C-H: O=Cc1cc[c]c(OCCc2ccccc2)c1 + [H], 113.5
- C-H: O=Cc1cccc(OCCc2cc[c]cc2)c1 + [H], 113.0
- C-H: O=Cc1c[c]cc(OCCc2ccccc2)c1 + [H], 113.0
- C-H: O=Cc1cccc(OCCc2c[c]ccc2)c1 + [H], 112.7
- C-H: O=Cc1cccc(OCCc2[c]cccc2)c1 + [H], 112.6
- C-C: [CH2]COc1cccc(C=O)c1 + [c]1ccccc1, 103.8
- C-O: O=Cc1c[c]ccc1 + [O]CCc1ccccc1, 103.0
- C-C: [CH]=O + [c]1cccc(OCCc2ccccc2)c1, 99.5
- C-H: O=Cc1cccc(O[CH]Cc2ccccc2)c1 + [H], 97.2
- C-H: O=[C]c1cccc(OCCc2ccccc2)c1 + [H], 91.2
- C-H: O=Cc1cccc(OC[CH]c2ccccc2)c1 + [H], 89.8
- C-C: [CH2]Oc1cccc(C=O)c1 + [CH2]c1ccccc1, 77.1
- C-O: [O]c1cccc(C=O)c1 + [CH2]Cc1ccccc1, 70.1

**O=Cc1cccc(OCCl)c1**

- C-H: O=Cc1[c]ccc(OCCl)c1 + [H], 114.4
- C-H: O=Cc1[c]c(OCCl)ccc1 + [H], 114.2
- C-H: O=Cc1cc[c]c(OCCl)c1 + [H], 113.6
- C-H: O=Cc1c[c]cc(OCCl)c1 + [H], 113.3
- C-O: O=Cc1c[c]ccc1 + [O]CCl, 100.2
- C-C: [CH]=O + ClCOc1c[c]ccc1, 99.2
- C-H: O=Cc1cccc(O[CH]Cl)c1 + [H], 97.2
- C-H: O=[C]c1cccc(OCCl)c1 + [H], 91.3
- C-Cl: [CH2]Oc1cccc(C=O)c1 + [Cl], 82.6
- C-O: [O]c1cccc(C=O)c1 + [CH2]Cl, 66.9

**O=Cc1cccc(OCF)c1**

- C-F: [CH2]Oc1cccc(C=O)c1 + [F], 115.0
- C-H: O=Cc1[c]ccc(OCF)c1 + [H], 114.4
- C-H: O=Cc1[c]c(OCF)ccc1 + [H], 114.3
- C-H: O=Cc1cc[c]c(OCF)c1 + [H], 113.6
- C-H: O=Cc1c[c]cc(OCF)c1 + [H], 112.9
- C-H: O=Cc1cccc(O[CH]F)c1 + [H], 100.1
- C-C: [CH]=O + FCOc1c[c]ccc1, 98.7
- C-O: O=Cc1c[c]ccc1 + [O]CF, 98.3
- C-H: O=[C]c1cccc(OCF)c1 + [H], 90.9
- C-O: [O]c1cccc(C=O)c1 + [CH2]F, 74.5

**O=[N+]([O-])COc1cccc(-c2ccccc2)c1**

- C-C: O=[N+]([O-])COc1c[c]ccc1 + [c]1ccccc1, 118.7
- C-H: O=[N+]([O-])COc1cc[c]c(-c2ccccc2)c1 + [H], 113.7
- C-H: O=[N+]([O-])COc1[c]ccc(-c2ccccc2)c1 + [H], 113.2
- C-H: O=[N+]([O-])COc1cccc(-c2cc[c]cc2)c1 + [H], 113.0
- C-H: O=[N+]([O-])COc1c[c]cc(-c2ccccc2)c1 + [H], 113.0
- C-H: O=[N+]([O-])COc1cccc(-c2c[c]ccc2)c1 + [H], 112.7
- C-H: O=[N+]([O-])COc1cccc(-c2[c]cccc2)c1 + [H], 112.6
- C-H: O=[N+]([O-])COc1[c]c(-c2ccccc2)ccc1 + [H], 112.4
- C-O: [O]C[N+](=O)[O-] + [c]1cccc(-c2ccccc2)c1, 101.6
- C-H: O=[N+]([O-])[CH]Oc1cccc(-c2ccccc2)c1 + [H], 95.3
- C-O: [CH2][N+](=O)[O-] + [O]c1cccc(-c2ccccc2)c1, 66.1
- C-N: O=[N+][O-] + [CH2]Oc1cccc(-c2ccccc2)c1, 57.9

**O=[N+]([O-])COc1cccc(C(F)(F)F)c1**

- C-F: O=[N+]([O-])COc1cccc([C](F)F)c1 + [F], 118.7
- C-H: O=[N+]([O-])COc1cc[c]c(C(F)(F)F)c1 + [H], 115.3
- C-H: O=[N+]([O-])COc1[c]c(C(F)(F)F)ccc1 + [H], 114.1
- C-H: O=[N+]([O-])COc1c[c]cc(C(F)(F)F)c1 + [H], 113.7
- C-H: O=[N+]([O-])COc1[c]ccc(C(F)(F)F)c1 + [H], 113.0
- C-C: O=[N+]([O-])COc1c[c]ccc1 + F[C](F)F, 109.9
- C-O: [O]C[N+](=O)[O-] + FC(F)(F)c1c[c]ccc1, 100.9
- C-H: O=[N+]([O-])[CH]Oc1cccc(C(F)(F)F)c1 + [H], 95.2
- C-O: [CH2][N+](=O)[O-] + [O]c1cccc(C(F)(F)F)c1, 66.4
- C-N: O=[N+][O-] + [CH2]Oc1cccc(C(F)(F)F)c1, 57.0

**O=[N+]([O-])COc1cccc(CO)c1**

- C-H: O=[N+]([O-])COc1cc[c]c(CO)c1 + [H], 113.9
- C-H: O=[N+]([O-])COc1[c]c(CO)ccc1 + [H], 113.3
- C-H: O=[N+]([O-])COc1[c]ccc(CO)c1 + [H], 113.1
- C-H: O=[N+]([O-])COc1c[c]cc(CO)c1 + [H], 113.0
- O-H: [O]Cc1cccc(OC[N+](=O)[O-])c1 + [H], 105.0
- C-O: [O]C[N+](=O)[O-] + OCc1c[c]ccc1, 101.3
- C-C: O=[N+]([O-])COc1c[c]ccc1 + [CH2]O, 99.6
- C-H: O=[N+]([O-])[CH]Oc1cccc(CO)c1 + [H], 95.4
- C-H: O=[N+]([O-])COc1cccc([CH]O)c1 + [H], 83.6
- C-O: [CH2]c1cccc(OC[N+](=O)[O-])c1 + [OH], 81.4
- C-O: [CH2][N+](=O)[O-] + [O]c1cccc(CO)c1, 65.6
- C-N: O=[N+][O-] + [CH2]Oc1cccc(CO)c1, 57.7